**Bonds broken and formed, computed (isolated molecules, 298.15 K, bond dissociation enthalpies in kJ/mol, from a machine-learned potential, ±2 kJ/mol)**

NC(=O)C=CC[SiH3] + O -> OC[SiH3] + C=CC(N)=O: ΔH 89.2 kJ/mol
  broken: C-C in NC(=O)C=CC[SiH3] 418.6, O-H in O 496.4
  formed: C-O in OC[SiH3] 361.8, C-H in C=CC(N)=O 464.0

NC(=O)CC=CC(=O)O + Cl -> NC(=O)CC=CCl + O=CO: ΔH 64.3 kJ/mol
  broken: C-C in NC(=O)CC=CC(=O)O 447.2, Cl-H in Cl 431.1
  formed: C-Cl in NC(=O)CC=CCl 402.4, C-H in O=CO 411.6